Geometry (computed, isolated molecules, Å, at the energy minimum):

40
C15H16N4O4S
H -1.14 2.38 6.09
C -0.66 1.19 2.37
H 0.19 -2.61 -7.10
H 1.11 -0.38 -0.04
N -0.11 -0.61 -2.28
H 2.71 -1.23 1.31
C -1.92 1.25 1.76
N -2.99 1.79 2.47
H 0.77 -0.28 -1.90
C -1.10 -1.66 -4.26
H 3.15 0.32 0.52
C 0.43 0.63 1.72
H -3.04 0.71 -0.01
C 0.17 -2.19 -6.10
C 1.31 -1.69 -5.52
H -2.06 -1.66 -3.79
C -2.08 0.70 0.49
H 0.54 1.82 6.02
C -0.99 0.13 -0.16
N -1.02 -2.18 -5.48
H -3.74 2.13 1.89
O 2.50 -0.29 -2.49
C 3.05 -0.21 1.47
H -0.15 -0.07 4.54
H -0.70 0.83 6.81
S 1.95 0.67 2.60
H 2.26 -1.71 -6.03
C 0.27 0.09 0.44
H -1.83 0.49 4.60
C 0.01 -1.13 -3.56
C -0.51 1.50 5.98
O 3.47 -0.63 -4.39
O -2.37 -0.66 -1.93
O -0.51 1.75 3.61
C -0.79 0.81 4.67
H -2.69 2.48 3.15
C -1.25 -0.42 -1.53
N 2.49 -0.66 -3.67
H 4.02 -0.23 1.97
C 1.23 -1.16 -4.24
SMILES: CCOc1c(N)cc(C(=O)Nc2cnccc2[N+](=O)[O-])cc1SC

33
C11H17N3O2
H -3.02 1.68 1.14
C -2.54 1.19 1.98
C 1.85 0.22 -1.47
H -1.47 3.53 -2.52
H -1.58 -1.82 2.37
H 2.23 0.87 -2.24
C -0.42 3.40 -2.79
H -1.43 -3.56 2.11
H -3.12 0.30 2.24
N -0.21 1.57 -1.34
C 0.57 0.46 -0.95
N 2.99 -2.63 0.52
C -1.24 -2.58 1.68
H 3.61 -0.97 -1.36
H -0.28 3.71 -3.83
N 0.05 2.03 -2.66
C 0.25 -2.48 1.47
H 2.60 -3.30 1.16
H -0.62 0.32 2.47
H -1.19 1.36 -1.18
H -0.53 1.69 1.35
O -1.17 -0.10 0.52
H -0.43 1.43 -3.33
H 3.73 -2.94 -0.09
C 0.09 -0.39 0.03
C -1.12 0.81 1.63
H 0.19 4.04 -2.15
O 0.97 -3.28 2.05
C 0.83 -1.48 0.53
C 2.61 -0.81 -0.98
C 2.15 -1.67 0.04
H -1.80 -2.45 0.75
H -2.54 1.86 2.84
SMILES: CCOc1c(NNC)ccc(N)c1C(C)=O

37
C14H13F3O6S
C 2.32 3.05 -1.35
C 0.49 1.24 -0.93
H 2.85 2.63 -0.49
C -4.30 0.13 2.06
H 4.02 -2.07 1.79
C 1.38 0.17 -0.76
H 2.86 2.76 -2.25
H -4.62 0.67 2.95
C -2.86 0.45 1.76
O -2.50 -0.30 0.58
O -1.79 1.99 -0.70
C 1.02 -0.99 -0.08
C -0.74 -2.28 1.23
C 0.90 2.59 -1.42
O 3.13 -0.25 1.72
H -2.20 0.13 2.57
H -0.50 -3.81 -0.24
O 2.67 0.27 -1.26
O -0.70 -2.23 2.44
F 2.12 0.66 -3.39
C 3.23 -1.40 1.40
H -1.38 2.71 -1.22
S 2.19 -2.26 0.25
H -4.94 0.44 1.23
O 0.03 3.38 -1.79
C -1.22 -0.11 0.17
C -0.85 1.07 -0.51
H 2.31 4.14 -1.29
H -2.72 1.51 1.56
C 2.83 -0.10 -2.56
C -0.28 -1.09 0.41
F 2.48 -1.36 -2.79
H -4.43 -0.93 2.23
F 4.11 0.05 -2.84
H -1.53 -4.26 1.15
C -1.26 -3.46 0.47
H -2.12 -3.14 -0.12
SMILES: CCOc1c(O)c(C(C)=O)c(OC(F)(F)F)c(SC=O)c1C(C)=O

37
C13H19NO4
C 2.91 0.70 -1.79
N -2.61 1.07 0.96
H -2.82 0.42 -1.76
O 2.13 0.68 0.93
H -2.00 3.05 1.22
C -3.25 -1.62 -1.25
H 5.40 0.25 1.00
C 4.47 0.77 1.18
H 3.14 1.71 -1.48
H -3.94 -0.39 -2.86
H -2.09 2.13 2.73
C 3.51 -0.30 -0.84
C 0.93 0.05 0.72
H 4.35 0.93 2.25
H 1.82 0.60 -1.78
H -4.10 -2.31 -1.26
H -0.04 1.86 1.30
H -3.43 0.49 1.11
H -3.57 2.65 1.89
C -1.60 -1.00 0.31
O -0.60 -3.09 -0.21
H 4.50 1.74 0.69
H -1.54 -3.31 -0.12
C -0.19 0.85 0.96
H -2.44 -2.06 -1.84
O -2.85 -1.56 0.13
C -2.56 2.28 1.75
C -1.47 0.33 0.76
C 3.31 -0.06 0.65
C -3.65 -0.28 -1.81
C -0.47 -1.78 0.13
H 3.29 -1.03 1.15
H 3.28 0.51 -2.80
H -4.49 0.15 -1.27
C 0.81 -1.27 0.31
H 1.66 -1.93 0.15
O 4.18 -1.24 -1.21
SMILES: CCOc1c(O)cc(O[C@H](C)C(C)=O)cc1NC

38
C12H16F3N3O4
F 4.25 2.66 3.79
C 2.98 0.17 1.68
C 2.01 0.50 0.56
H -1.08 2.03 -2.54
H 2.70 -1.05 3.46
H 0.10 -1.24 2.52
C -2.65 -0.71 -1.52
C 0.63 0.46 1.24
H 2.32 -1.84 1.92
H 2.07 -0.30 -0.18
C 0.81 -0.41 2.51
C -1.60 -1.49 -1.07
N -1.77 -2.71 -1.62
N -0.43 0.01 0.35
O 0.38 -2.10 0.04
H -3.43 2.41 -1.77
H -2.14 2.38 -3.91
F 4.73 0.56 3.78
C 2.26 -0.90 2.48
H -1.19 0.63 0.12
H 3.97 -0.12 1.33
O -4.52 -1.25 -3.02
H -3.99 1.11 -2.82
H 0.35 1.47 1.54
H -1.18 -3.50 -1.47
O -2.89 0.58 -1.15
C 4.31 1.58 3.03
H -1.64 0.72 -3.59
H 0.63 0.19 3.40
C -3.40 -1.57 -2.35
H -4.80 -2.04 -3.49
H 2.23 1.45 0.09
C -0.46 -1.23 -0.18
C -1.93 1.66 -3.12
C -3.15 1.48 -2.25
O 3.11 1.38 2.49
F 5.26 1.78 2.11
N -2.86 -2.78 -2.41
SMILES: CCOc1c(O)n[nH]c1C(=O)N[C@H]1CC[C@H](OC(F)(F)F)C1